**Bond dissociation enthalpy by substituent (calculated, isolated molecules, 298.15 K, ±2 kJ/mol)**

| substituent | molecule | product | bond dissociation enthalpy (kJ/mol) |
| --- | --- | --- | --- |
| carboxy | CCCCc1cccc(C(=O)O)c1 | CCCCc1[c]ccc(C(=O)O)c1 + [H] | 471.0 |
| methoxycarbonyl | CCCCc1cccc(C(=O)OC)c1 | CCCCc1[c]ccc(C(=O)OC)c1 + [H] | 471.0 |
| acetyl | CCCCc1cccc(C(C)=O)c1 | CCCCc1[c]ccc(C(C)=O)c1 + [H] | 471.1 |
| formyl | CCCCc1cccc(C=O)c1 | CCCCc1[c]ccc(C=O)c1 + [H] | 471.2 |
| hydroxymethyl | CCCCc1cccc(CO)c1 | CCCCc1[c]ccc(CO)c1 + [H] | 471.2 |
| aminomethyl | CCCCc1cccc(CN)c1 | CCCCc1[c]ccc(CN)c1 + [H] | 471.3 |
| isopropyl | CCCCc1cccc(C(C)C)c1 | CCCCc1[c]ccc(C(C)C)c1 + [H] | 471.4 |
| methyl | CCCCc1cccc(C)c1 | CCCCc1[c]ccc(C)c1 + [H] | 471.6 |
| carbamoyl | CCCCc1cccc(C(N)=O)c1 | CCCCc1[c]ccc(C(N)=O)c1 + [H] | 471.6 |
| benzyl | CCCCc1cccc(Cc2ccccc2)c1 | CCCCc1[c]ccc(Cc2ccccc2)c1 + [H] | 471.6 |
| ethyl | CCCCc1cccc(CC)c1 | CCCCc1[c]ccc(CC)c1 + [H] | 471.6 |
| ethynyl | C#Cc1cccc(CCCC)c1 | C#Cc1cc[c]c(CCCC)c1 + [H] | 471.7 |
| methylsulfonyl | CCCCc1cccc(S(C)(=O)=O)c1 | CCCCc1[c]ccc(S(C)(=O)=O)c1 + [H] | 471.7 |
| phenyl | CCCCc1cccc(-c2ccccc2)c1 | CCCCc1[c]ccc(-c2ccccc2)c1 + [H] | 471.7 |
| vinyl | C=Cc1cccc(CCCC)c1 | C=Cc1cc[c]c(CCCC)c1 + [H] | 471.9 |
| methylthio | CCCCc1cccc(SC)c1 | CCCCc1[c]ccc(SC)c1 + [H] | 471.9 |
| tert-butyl | CCCCc1cccc(C(C)(C)C)c1 | CCCCc1[c]ccc(C(C)(C)C)c1 + [H] | 472.2 |
| trifluoromethyl | CCCCc1cccc(C(F)(F)F)c1 | CCCCc1[c]ccc(C(F)(F)F)c1 + [H] | 472.2 |
| cyano | CCCCc1cccc(C#N)c1 | CCCCc1[c]ccc(C#N)c1 + [H] | 472.4 |
| cyclopropyl | CCCCc1cccc(C2CC2)c1 | CCCCc1[c]ccc(C2CC2)c1 + [H] | 472.6 |
| acetoxy | CCCCc1cccc(OC(C)=O)c1 | CCCCc1[c]ccc(OC(C)=O)c1 + [H] | 473.0 |
| bromo | CCCCc1cccc(Br)c1 | CCCCc1[c]ccc(Br)c1 + [H] | 473.3 |
| nitro | CCCCc1cccc([N+](=O)[O-])c1 | CCCCc1[c]ccc([N+](=O)[O-])c1 + [H] | 473.3 |
| chloro | CCCCc1cccc(Cl)c1 | CCCCc1[c]ccc(Cl)c1 + [H] | 473.6 |
| mercapto | CCCCc1cccc(S)c1 | CCCCc1[c]ccc(S)c1 + [H] | 473.7 |
| acetamido | CCCCc1cccc(NC(C)=O)c1 | CCCCc1[c]ccc(NC(C)=O)c1 + [H] | 474.2 |
| amino | CCCCc1cccc(N)c1 | CCCCc1[c]ccc(N)c1 + [H] | 474.7 |
| methoxy | CCCCc1cccc(OC)c1 | CCCCc1[c]ccc(OC)c1 + [H] | 474.7 |
| fluoro | CCCCc1cccc(F)c1 | CCCCc1[c]ccc(F)c1 + [H] | 474.9 |
| dimethylamino | CCCCc1cccc(N(C)C)c1 | CCCCc1[c]ccc(N(C)C)c1 + [H] | 474.9 |
| hydroxy | CCCCc1cccc(O)c1 | CCCCc1[c]ccc(O)c1 + [H] | 475.0 |

| substituent | molecule | product | bond dissociation enthalpy (kJ/mol) |
| --- | --- | --- | --- |
| dimethylamino | CN(C)c1ccc(O[N+](=O)[O-])cc1 | CN(C)c1[c]cc(O[N+](=O)[O-])cc1 + [H] | 467.4 |
| tert-butyl | CC(C)(C)c1ccc(O[N+](=O)[O-])cc1 | CC(C)(C)c1[c]cc(O[N+](=O)[O-])cc1 + [H] | 467.7 |
| benzyl | O=[N+]([O-])Oc1ccc(Cc2ccccc2)cc1 | O=[N+]([O-])Oc1c[c]c(Cc2ccccc2)cc1 + [H] | 473.1 |
| hydroxymethyl | O=[N+]([O-])Oc1ccc(CO)cc1 | O=[N+]([O-])Oc1c[c]c(CO)cc1 + [H] | 473.3 |
| H | O=[N+]([O-])Oc1ccccc1 | O=[N+]([O-])Oc1c[c]ccc1 + [H] | 473.9 |
| methoxycarbonyl | COC(=O)c1ccc(O[N+](=O)[O-])cc1 | COC(=O)c1[c]cc(O[N+](=O)[O-])cc1 + [H] | 477.9 |
| chloro | O=[N+]([O-])Oc1ccc(Cl)cc1 | O=[N+]([O-])Oc1c[c]c(Cl)cc1 + [H] | 481.1 |